Conformers, calculated (gas phase, atoms numbered as in the SMILES, hydrogens last, machine-learned potential, ±0.1 kcal/mol)

**C1C[C@H]2C[C@H]3CNC[C@H]3[C@H]2CO1**

conformer	shape	ΔE (kcal/mol)
1	C4 on C3 equatorial; C9 on C10 axial	0.00
2	C4 on C3 axial; C9 on C10 equatorial	0.06
3	differs in other angles	4.47

**C1C[C@H]2C[C@H]3CNC[C@H]3[C@@H]2CO1**

conformer	shape	ΔE (kcal/mol)
1	C4 on C3 equatorial; C9 on C10 equatorial	0.00
2	C4 on C3 equatorial; C9 on C10 equatorial	1.90
3	differs in other angles	5.72
4	differs in other angles	7.30

**C1C[C@H]2C[C@H]3CNC[C@@H]3[C@H]2CO1**

conformer	shape	ΔE (kcal/mol)
1	C4 on C3 equatorial; C9 on C10 axial	0.00
2	differs in other angles	1.72
3	differs in other angles	2.46
4	differs in other angles	3.07
5	differs in other angles	3.11

**C1C[C@H]2C[C@H]3CNC[C@H]3C[C@H]2O1**

conformer	shape	ΔE (kcal/mol)
1	differs in other angles	0.00
2	differs in other angles	0.05
3	differs in other angles	0.18
4	C2 on C3 equatorial; C6 on C5 equatorial; C8 on C9 axial; O12 on C11 axial	1.12

**C1C[C@H]2C[C@H]3CSCN[C@H]3C[C@H]2CCS1**

conformer	shape	ΔE (kcal/mol)
1	differs in other angles	0.00
2	differs in other angles	0.23
3	differs in other angles	1.07
4	differs in other angles	1.49
5	differs in other angles	3.72

**C1C[C@H]2C[C@H]3CSCN[C@H]3C[C@@H]2CCS1**

conformer	shape	ΔE (kcal/mol)
1	differs in other angles	0.00
2	differs in other angles	0.85
3	differs in other angles	1.87
4	differs in other angles	2.05
5	differs in other angles	4.54